# Enthalpies of isomers, computed (gas phase, 298.15 K)

## C9H9NO4 (±0.6 kcal/mol)

isomer: enthalpy above the lowest of these (kcal/mol)
CC(=O)Oc1ncccc1CC(=O)O: 0.0
COC(=O)c1cccnc1OC(C)=O: 12.0
COC(=O)c1cccc(OC(C)=O)n1: 12.4
COC(=O)c1ccc(C(=O)OC)nc1: 16.6
CC(=O)NC(=O)CC(=O)c1ccco1: 18.5
N#C[C@@](O)(CCC(=O)O)c1ccco1: 31.2
CC(=O)OOC(=O)Cc1ccncc1: 67.0
O=C(CCO)c1ccc([N+](=O)[O-])cc1: 84.5

## C7H10O5 (±0.5 kcal/mol)

CC(=O)O[C@@H]1C[C@@H](CO)C(=O)O1: 0.0
COC(=O)CC(=O)[C@@H](O)C(C)=O: 14.6
O=C(O)COC(=O)[C@@H](O)C1CC1: 22.1
COC(=O)[C@@H](O)CC(=O)CC=O: 23.7
COC/C=C/C(=O)OCC(=O)O: 26.5
COC(=O)[C@@]12C[C@H](O)CO[C@@H]1O2: 43.7

## C5H7BO3 (±0.19 kcal/mol)

CC#C[C@@H]1O[C@@H]1B(O)O: 0.0
CC#C[C@@H]1O[C@H]1B(O)O: 0.6

## C8H7F3O (±0.2 kcal/mol)

C#C/C=C/O[C@@H](C=C)C(F)(F)F: 0.0
C#C/C=C\O[C@@H](C=C)C(F)(F)F: 0.4

## C9H15NO2S (±0.2 kcal/mol)

C=C[C@@H](N/C=C\CC(C)=O)[S@](C)=O: 0.0
C=C[C@@H](N/C=C\CC(C)=O)[S@@](C)=O: 0.5
C=C[C@@H](N/C=C/CC(C)=O)[S@@](C)=O: 3.8
C=C[C@@H](N/C=C/CC(C)=O)[S@](C)=O: 4.0

## C17H26ClN3Si (±0.3 kcal/mol)

C#Cc1cnncc1[C@@H](C)[C@@]1(Cl)CC[C@H](C)N[C@H]1[Si](C)(C)C: 0.0
C#Cc1cnncc1[C@@H](C)[C@@]1(Cl)CC[C@H](C)N[C@@H]1[Si](C)(C)C: 2.1
C#Cc1cnncc1[C@@H](C)[C@@]1(Cl)CC[C@@H](C)N[C@H]1[Si](C)(C)C: 2.1
C#Cc1cnncc1[C@@H](C)[C@@]1(Cl)CC[C@@H](C)N[C@@H]1[Si](C)(C)C: 3.9